Vibrations (computed, gas phase, harmonic)

CCc1cc(CN)[nH]n1, C6H11N3:

Vibrational wavenumbers, cm⁻¹: 33, 64, 128, 170, 219, 255, 286, 339, 425, 468, 576, 614, 696, 715, 741, 791, 802, 865, 973, 994, 1008, 1035, 1067, 1078, 1096, 1162, 1179, 1188, 1272, 1296, 1328, 1355, 1404, 1412, 1451, 1488, 1491, 1505, 1506, 1520, 1526, 1618, 1661, 3018, 3038, 3046, 3066, 3096, 3117, 3123, 3254, 3509, 3600, 3677
Zero-point energy: 457 kJ/mol
Entropy at 298.15 K (vibrations below 60 cm^-1 counted as 60): 397.3 J/(mol K)
Rotational constants (GHz): 4.613, 0.845, 0.782

CCc1cc(CN)n[nH]1, C6H11N3:

Vibrational wavenumbers, cm⁻¹: 17, 28, 99, 184, 192, 242, 306, 334, 393, 456, 539, 595, 700, 722, 760, 785, 813, 878, 923, 974, 1004, 1051, 1067, 1094, 1102, 1127, 1178, 1203, 1268, 1324, 1360, 1372, 1394, 1416, 1446, 1487, 1492, 1497, 1504, 1506, 1515, 1616, 1666, 3042, 3044, 3064, 3095, 3114, 3123, 3128, 3254, 3493, 3576, 3672
Zero-point energy: 456 kJ/mol
Entropy at 298.15 K (vibrations below 60 cm^-1 counted as 60): 401.7 J/(mol K)
Rotational constants (GHz): 3.965, 0.856, 0.807

CCc1cc(CO)n[nH]1, C6H10N2O:

Vibrational wavenumbers, cm⁻¹: 28, 41, 149, 152, 240, 247, 289, 331, 430, 443, 480, 653, 664, 678, 752, 787, 816, 987, 1008, 1044, 1052, 1086, 1094, 1118, 1167, 1200, 1250, 1267, 1300, 1313, 1386, 1419, 1439, 1450, 1491, 1508, 1510, 1514, 1524, 1531, 1620, 3018, 3033, 3048, 3050, 3066, 3125, 3131, 3266, 3683, 3778
Zero-point energy: 423 kJ/mol
Entropy at 298.15 K (vibrations below 60 cm^-1 counted as 60): 397.4 J/(mol K)
Rotational constants (GHz): 4.911, 0.855, 0.739

CCc1cc(NC(C)=O)[nH]n1, C7H11N3O:

Vibrational wavenumbers, cm⁻¹: 33, 39, 63, 90, 141, 160, 220, 280, 326, 355, 412, 439, 481, 564, 596, 635, 668, 707, 720, 768, 793, 807, 966, 973, 1009, 1020, 1059, 1060, 1074, 1096, 1165, 1181, 1261, 1282, 1324, 1353, 1406, 1413, 1427, 1461, 1480, 1490, 1499, 1506, 1511, 1544, 1565, 1650, 1746, 3039, 3046, 3060, 3098, 3118, 3124, 3144, 3154, 3256, 3651, 3662
Zero-point energy: 480 kJ/mol
Entropy at 298.15 K (vibrations below 60 cm^-1 counted as 60): 443.2 J/(mol K)
Rotational constants (GHz): 3.699, 0.508, 0.464

CCc1cc(P(C)C)[nH]n1, C7H13N2P:

Vibrational wavenumbers, cm⁻¹: 20, 35, 79, 121, 162, 201, 208, 218, 251, 284, 315, 372, 430, 451, 560, 666, 691, 696, 723, 728, 791, 814, 832, 892, 919, 970, 973, 1011, 1019, 1070, 1098, 1139, 1190, 1256, 1294, 1318, 1332, 1347, 1403, 1414, 1454, 1465, 1467, 1476, 1480, 1486, 1491, 1506, 1516, 1571, 3032, 3034, 3039, 3046, 3098, 3118, 3120, 3121, 3123, 3134, 3135, 3249, 3663
Zero-point energy: 509 kJ/mol
Entropy at 298.15 K (vibrations below 60 cm^-1 counted as 60): 448.6 J/(mol K)
Rotational constants (GHz): 2.328, 0.595, 0.551

CCc1ccn[nH]1, C5H8N2:

Vibrational wavenumbers, cm⁻¹: 23, 150, 213, 338, 383, 530, 638, 679, 716, 784, 799, 893, 935, 971, 1044, 1056, 1066, 1096, 1135, 1239, 1269, 1314, 1363, 1376, 1417, 1454, 1494, 1504, 1508, 1516, 1614, 3042, 3045, 3094, 3123, 3127, 3251, 3269, 3676
Zero-point energy: 336 kJ/mol
Entropy at 298.15 K (vibrations below 60 cm^-1 counted as 60): 339.3 J/(mol K)
Rotational constants (GHz): 6.817, 1.891, 1.661